Proton affinities, calculated (isolated molecules, 298.15 K, machine-learned potential, ±0.5 kcal/mol):

C=C(C)C=CC(=C)CC(=O)O

ion formed: atom; proton affinity (kcal/mol)
- C=C(C)C=CC(=C)CC(O)=[OH+]: O; 200.2

CCNC(=O)CNC(C)=O

- CCNC(=[OH+])CNC(C)=O: O; 223.9
- CCNC(=O)CNC(C)=[OH+]: O; 223.8

Nc1c[nH]c2cc(Cl)ccc12

- [NH3+]c1c[nH]c2cc(Cl)ccc12: N; 213.3

methylsulfonylcyclohexane, CS(=O)(=O)C1CCCCC1

- CS(=O)(=[OH+])C1CCCCC1: O; 198.5

CC(C)CC(=O)OC(C)C

- CC(C)CC(=[OH+])OC(C)C: O; 205.1
- CC(C)CC(=O)[OH+]C(C)C: O; 187.1

CSc1cccc(C(N)=O)n1

- CSc1cccc(C(N)=O)[nH+]1: N; 223.3
- CSc1cccc(C(N)=[OH+])n1: O; 216.0
- C[SH+]c1cccc(C(N)=O)n1: S; 194.0

COCC(=O)OC(C)C

- COCC(=[OH+])OC(C)C: O; 208.6
- C[OH+]CC(=O)OC(C)C: O; 201.5
- COCC(=O)[OH+]C(C)C: O; 191.4